# Calculated effects of one substituent (gas phase, 298.15 K, from a machine-learned potential, ±0.02 eV)

## Bond dissociation enthalpy

{"substituent": "acetyl", "molecule": "CC(=O)CC(Cl)CF", "product": "CC(=O)[CH]C(Cl)CF + [H]", "bond_dissociation_enthalpy_ev": 4.069}
{"substituent": "hydroxy", "molecule": "OCC(Cl)CF", "product": "O[CH]C(Cl)CF + [H]", "bond_dissociation_enthalpy_ev": 4.094}
{"substituent": "methyl", "molecule": "CCC(Cl)CF", "product": "C[CH]C(Cl)CF + [H]", "bond_dissociation_enthalpy_ev": 4.263}
{"substituent": "nitro", "molecule": "O=[N+]([O-])CC(Cl)CF", "product": "O=[N+]([O-])[CH]C(Cl)CF + [H]", "bond_dissociation_enthalpy_ev": 4.296}
{"substituent": "benzyl", "molecule": "FCC(Cl)CCc1ccccc1", "product": "FCC(Cl)[CH]Cc1ccccc1 + [H]", "bond_dissociation_enthalpy_ev": 4.314}
{"substituent": "fluoromethyl", "molecule": "FCCC(Cl)CF", "product": "FC[CH]C(Cl)CF + [H]", "bond_dissociation_enthalpy_ev": 4.389}
{"substituent": "H", "molecule": "CC(Cl)CF", "product": "[CH2]C(Cl)CF + [H]", "bond_dissociation_enthalpy_ev": 4.469}

{"substituent": "vinyl", "molecule": "C=CCC(=O)Nc1cccc(C=O)c1", "product": "[CH2]C=C + O=[C]Nc1cccc(C=O)c1", "bond_dissociation_enthalpy_ev": 3.192}
{"substituent": "phenyl", "molecule": "O=Cc1cccc(NC(=O)Cc2ccccc2)c1", "product": "O=[C]Nc1cccc(C=O)c1 + [CH2]c1ccccc1", "bond_dissociation_enthalpy_ev": 3.345}
{"substituent": "ethynyl", "molecule": "C#CCC(=O)Nc1cccc(C=O)c1", "product": "C#C[CH2] + O=[C]Nc1cccc(C=O)c1", "bond_dissociation_enthalpy_ev": 3.361}
{"substituent": "cyano", "molecule": "N#CCC(=O)Nc1cccc(C=O)c1", "product": "[CH2]C#N + O=[C]Nc1cccc(C=O)c1", "bond_dissociation_enthalpy_ev": 3.446}
{"substituent": "formyl", "molecule": "O=CCC(=O)Nc1cccc(C=O)c1", "product": "[CH2]C=O + O=[C]Nc1cccc(C=O)c1", "bond_dissociation_enthalpy_ev": 3.522}
{"substituent": "methylthio", "molecule": "CSCC(=O)Nc1cccc(C=O)c1", "product": "[CH2]SC + O=[C]Nc1cccc(C=O)c1", "bond_dissociation_enthalpy_ev": 3.558}
{"substituent": "mercapto", "molecule": "O=Cc1cccc(NC(=O)CS)c1", "product": "O=[C]Nc1cccc(C=O)c1 + [CH2]S", "bond_dissociation_enthalpy_ev": 3.561}
{"substituent": "dimethylamino", "molecule": "CN(C)CC(=O)Nc1cccc(C=O)c1", "product": "[CH2]N(C)C + O=[C]Nc1cccc(C=O)c1", "bond_dissociation_enthalpy_ev": 3.589}
{"substituent": "acetyl", "molecule": "CC(=O)CC(=O)Nc1cccc(C=O)c1", "product": "[CH2]C(C)=O + O=[C]Nc1cccc(C=O)c1", "bond_dissociation_enthalpy_ev": 3.620}
{"substituent": "amino", "molecule": "NCC(=O)Nc1cccc(C=O)c1", "product": "[CH2]N + O=[C]Nc1cccc(C=O)c1", "bond_dissociation_enthalpy_ev": 3.626}
{"substituent": "acetamido", "molecule": "CC(=O)NCC(=O)Nc1cccc(C=O)c1", "product": "[CH2]NC(C)=O + O=[C]Nc1cccc(C=O)c1", "bond_dissociation_enthalpy_ev": 3.656}
{"substituent": "carboxy", "molecule": "O=Cc1cccc(NC(=O)CC(=O)O)c1", "product": "O=[C]Nc1cccc(C=O)c1 + [CH2]C(=O)O", "bond_dissociation_enthalpy_ev": 3.664}
{"substituent": "nitro", "molecule": "O=Cc1cccc(NC(=O)C[N+](=O)[O-])c1", "product": "O=[C]Nc1cccc(C=O)c1 + [CH2][N+](=O)[O-]", "bond_dissociation_enthalpy_ev": 3.680}
{"substituent": "methoxycarbonyl", "molecule": "COC(=O)CC(=O)Nc1cccc(C=O)c1", "product": "[CH2]C(=O)OC + O=[C]Nc1cccc(C=O)c1", "bond_dissociation_enthalpy_ev": 3.693}
{"substituent": "chloro", "molecule": "O=Cc1cccc(NC(=O)CCl)c1", "product": "O=[C]Nc1cccc(C=O)c1 + [CH2]Cl", "bond_dissociation_enthalpy_ev": 3.705}
{"substituent": "hydroxy", "molecule": "O=Cc1cccc(NC(=O)CO)c1", "product": "O=[C]Nc1cccc(C=O)c1 + [CH2]O", "bond_dissociation_enthalpy_ev": 3.725}
{"substituent": "methoxy", "molecule": "COCC(=O)Nc1cccc(C=O)c1", "product": "[CH2]OC + O=[C]Nc1cccc(C=O)c1", "bond_dissociation_enthalpy_ev": 3.731}
{"substituent": "cyclopropyl", "molecule": "O=Cc1cccc(NC(=O)CC2CC2)c1", "product": "O=[C]Nc1cccc(C=O)c1 + [CH2]C1CC1", "bond_dissociation_enthalpy_ev": 3.732}
{"substituent": "acetoxy", "molecule": "CC(=O)OCC(=O)Nc1cccc(C=O)c1", "product": "[CH2]OC(C)=O + O=[C]Nc1cccc(C=O)c1", "bond_dissociation_enthalpy_ev": 3.747}
{"substituent": "bromo", "molecule": "O=Cc1cccc(NC(=O)CBr)c1", "product": "O=[C]Nc1cccc(C=O)c1 + [CH2]Br", "bond_dissociation_enthalpy_ev": 3.747}
{"substituent": "carbamoyl", "molecule": "NC(=O)CC(=O)Nc1cccc(C=O)c1", "product": "[CH2]C(N)=O + O=[C]Nc1cccc(C=O)c1", "bond_dissociation_enthalpy_ev": 3.779}
{"substituent": "trifluoromethyl", "molecule": "O=Cc1cccc(NC(=O)CC(F)(F)F)c1", "product": "O=[C]Nc1cccc(C=O)c1 + [CH2]C(F)(F)F", "bond_dissociation_enthalpy_ev": 3.799}
{"substituent": "methyl", "molecule": "CCC(=O)Nc1cccc(C=O)c1", "product": "[CH2]C + O=[C]Nc1cccc(C=O)c1", "bond_dissociation_enthalpy_ev": 3.800}
{"substituent": "ethyl", "molecule": "CCCC(=O)Nc1cccc(C=O)c1", "product": "[CH2]CC + O=[C]Nc1cccc(C=O)c1", "bond_dissociation_enthalpy_ev": 3.825}
{"substituent": "tert-butyl", "molecule": "CC(C)(C)CC(=O)Nc1cccc(C=O)c1", "product": "[CH2]C(C)(C)C + O=[C]Nc1cccc(C=O)c1", "bond_dissociation_enthalpy_ev": 3.832}
{"substituent": "H", "molecule": "CC(=O)Nc1cccc(C=O)c1", "product": "[CH3] + O=[C]Nc1cccc(C=O)c1", "bond_dissociation_enthalpy_ev": 3.834}
{"substituent": "isopropyl", "molecule": "CC(C)CC(=O)Nc1cccc(C=O)c1", "product": "[CH2]C(C)C + O=[C]Nc1cccc(C=O)c1", "bond_dissociation_enthalpy_ev": 3.844}
{"substituent": "fluoro", "molecule": "O=Cc1cccc(NC(=O)CF)c1", "product": "O=[C]Nc1cccc(C=O)c1 + [CH2]F", "bond_dissociation_enthalpy_ev": 3.865}
{"substituent": "hydroxymethyl", "molecule": "O=Cc1cccc(NC(=O)CCO)c1", "product": "O=[C]Nc1cccc(C=O)c1 + [CH2]CO", "bond_dissociation_enthalpy_ev": 3.928}
{"substituent": "methylsulfonyl", "molecule": "CS(=O)(=O)CC(=O)Nc1cccc(C=O)c1", "product": "[CH2]S(C)(=O)=O + O=[C]Nc1cccc(C=O)c1", "bond_dissociation_enthalpy_ev": 3.952}
{"substituent": "aminomethyl", "molecule": "NCCC(=O)Nc1cccc(C=O)c1", "product": "[CH2]CN + O=[C]Nc1cccc(C=O)c1", "bond_dissociation_enthalpy_ev": 3.971}

## Proton affinity

{"substituent": "cyano", "molecule": "N#Cc1cnc(C=O)cn1", "product": "N#Cc1cnc(C=O)c[nH+]1", "proton_affinity_ev": 8.337}
{"substituent": "nitro", "molecule": "O=Cc1cnc([N+](=O)[O-])cn1", "product": "O=Cc1c[nH+]c([N+](=O)[O-])cn1", "proton_affinity_ev": 8.347}
{"substituent": "fluoro", "molecule": "O=Cc1cnc(F)cn1", "product": "O=Cc1c[nH+]c(F)cn1", "proton_affinity_ev": 8.403}
{"substituent": "trifluoromethyl", "molecule": "O=Cc1cnc(C(F)(F)F)cn1", "product": "O=Cc1c[nH+]c(C(F)(F)F)cn1", "proton_affinity_ev": 8.514}
{"substituent": "chloro", "molecule": "O=Cc1cnc(Cl)cn1", "product": "O=Cc1c[nH+]c(Cl)cn1", "proton_affinity_ev": 8.640}
{"substituent": "methylsulfonyl", "molecule": "CS(=O)(=O)c1cnc(C=O)cn1", "product": "CS(=O)(=O)c1cnc(C=O)c[nH+]1", "proton_affinity_ev": 8.684}
{"substituent": "bromo", "molecule": "O=Cc1cnc(Br)cn1", "product": "O=Cc1c[nH+]c(Br)cn1", "proton_affinity_ev": 8.696}
{"substituent": "hydroxy", "molecule": "O=Cc1cnc(O)cn1", "product": "O=Cc1c[nH+]c(O)cn1", "proton_affinity_ev": 8.725}
{"substituent": "carboxy", "molecule": "O=Cc1cnc(C(=O)O)cn1", "product": "O=Cc1c[nH+]c(C(=O)O)cn1", "proton_affinity_ev": 8.839}
{"substituent": "mercapto", "molecule": "O=Cc1cnc(S)cn1", "product": "O=Cc1c[nH+]c(S)cn1", "proton_affinity_ev": 8.853}
{"substituent": "H", "molecule": "O=Cc1cnccn1", "product": "O=Cc1c[nH+]ccn1", "proton_affinity_ev": 8.878}
{"substituent": "carbamoyl", "molecule": "NC(=O)c1cnc(C=O)cn1", "product": "NC(=O)c1cnc(C=O)c[nH+]1", "proton_affinity_ev": 8.884}
{"substituent": "methoxy", "molecule": "COc1cnc(C=O)cn1", "product": "COc1cnc(C=O)c[nH+]1", "proton_affinity_ev": 8.944}
{"substituent": "ethynyl", "molecule": "C#Cc1cnc(C=O)cn1", "product": "C#Cc1cnc(C=O)c[nH+]1", "proton_affinity_ev": 8.956}
{"substituent": "acetyl", "molecule": "CC(=O)c1cnc(C=O)cn1", "product": "CC(=O)c1cnc(C=O)c[nH+]1", "proton_affinity_ev": 8.962}
{"substituent": "methylthio", "molecule": "CSc1cnc(C=O)cn1", "product": "CSc1cnc(C=O)c[nH+]1", "proton_affinity_ev": 9.028}
{"substituent": "vinyl", "molecule": "C=Cc1cnc(C=O)cn1", "product": "C=Cc1cnc(C=O)c[nH+]1", "proton_affinity_ev": 9.061}
{"substituent": "acetoxy", "molecule": "CC(=O)Oc1cnc(C=O)cn1", "product": "CC(=O)Oc1cnc(C=O)c[nH+]1", "proton_affinity_ev": 9.090}
{"substituent": "methoxycarbonyl", "molecule": "COC(=O)c1cnc(C=O)cn1", "product": "COC(=O)c1cnc(C=O)c[nH+]1", "proton_affinity_ev": 9.092}
{"substituent": "amino", "molecule": "Nc1cnc(C=O)cn1", "product": "Nc1cnc(C=O)c[nH+]1", "proton_affinity_ev": 9.104}
{"substituent": "ethyl", "molecule": "CCc1cnc(C=O)cn1", "product": "CCc1cnc(C=O)c[nH+]1", "proton_affinity_ev": 9.133}
{"substituent": "cyclopropyl", "molecule": "O=Cc1cnc(C2CC2)cn1", "product": "O=Cc1c[nH+]c(C2CC2)cn1", "proton_affinity_ev": 9.160}
{"substituent": "isopropyl", "molecule": "CC(C)c1cnc(C=O)cn1", "product": "CC(C)c1cnc(C=O)c[nH+]1", "proton_affinity_ev": 9.178}
{"substituent": "hydroxymethyl", "molecule": "O=Cc1cnc(CO)cn1", "product": "O=Cc1c[nH+]c(CO)cn1", "proton_affinity_ev": 9.210}
{"substituent": "phenyl", "molecule": "O=Cc1cnc(-c2ccccc2)cn1", "product": "O=Cc1c[nH+]c(-c2ccccc2)cn1", "proton_affinity_ev": 9.248}
{"substituent": "tert-butyl", "molecule": "CC(C)(C)c1cnc(C=O)cn1", "product": "CC(C)(C)c1cnc(C=O)c[nH+]1", "proton_affinity_ev": 9.262}
{"substituent": "benzyl", "molecule": "O=Cc1cnc(Cc2ccccc2)cn1", "product": "O=Cc1c[nH+]c(Cc2ccccc2)cn1", "proton_affinity_ev": 9.379}
{"substituent": "dimethylamino", "molecule": "CN(C)c1cnc(C=O)cn1", "product": "CN(C)c1cnc(C=O)c[nH+]1", "proton_affinity_ev": 9.428}
{"substituent": "aminomethyl", "molecule": "NCc1cnc(C=O)cn1", "product": "NCc1cnc(C=O)c[nH+]1", "proton_affinity_ev": 9.488}